# Enthalpies of homolysis of CC(C)(C)c1ccccc1S(C)(=O)=O, computed (isolated molecules, 298.15 K, ±2 kJ/mol)

bond: radicals formed | enthalpy of homolysis (kJ/mol)
C-C: [CH3] + C[C](C)c1ccccc1S(C)(=O)=O | 311.0
C-C: C[C](C)C + CS(=O)(=O)c1[c]cccc1 | 378.7
C-S: CC(C)(C)c1[c]cccc1 + C[S](=O)=O | 301.9
C-S: CC(C)(C)c1ccccc1[S](=O)=O + [CH3] | 287.1
C-H: [CH2]C(C)(C)c1ccccc1S(C)(=O)=O + [H] | 425.0
C-H: CC(C)(C)c1[c]cccc1S(C)(=O)=O + [H] | 456.3
C-H: CC(C)(C)c1c[c]ccc1S(C)(=O)=O + [H] | 471.0
C-H: CC(C)(C)c1cc[c]cc1S(C)(=O)=O + [H] | 475.0
C-H: CC(C)(C)c1ccc[c]c1S(C)(=O)=O + [H] | 466.8
C-H: [CH2]S(=O)(=O)c1ccccc1C(C)(C)C + [H] | 434.4